Vibrations, calculated (gas phase, harmonic)

C[C@H](CBr)CC=O, C5H9BrO:

Vibrational wavenumbers, cm⁻¹: 46, 117, 160, 190, 197, 234, 339, 365, 466, 624, 690, 730, 839, 878, 929, 982, 1007, 1075, 1078, 1185, 1202, 1246, 1284, 1314, 1366, 1406, 1418, 1423, 1451, 1485, 1506, 1510, 1778, 2933, 3024, 3029, 3040, 3063, 3108, 3118, 3121, 3183
Zero-point energy: 348 kJ/mol
Entropy at 298.15 K (vibrations below 60 cm^-1 counted as 60): 385.5 J/(mol K)
Rotational constants (GHz): 2.519, 1.030, 0.849

CC(CC#N)CC#N, C6H8N2:

Vibrational wavenumbers, cm⁻¹: 52, 119, 147, 149, 239, 326, 342, 370, 381, 403, 541, 616, 814, 878, 904, 935, 949, 995, 1084, 1124, 1166, 1219, 1272, 1313, 1342, 1385, 1395, 1427, 1478, 1481, 1508, 1511, 2296, 2296, 3041, 3054, 3062, 3069, 3109, 3114, 3121, 3125
Zero-point energy: 342 kJ/mol
Entropy at 298.15 K (vibrations below 60 cm^-1 counted as 60): 381.1 J/(mol K)
Rotational constants (GHz): 2.762, 1.508, 1.166

C[C@H](CC#N)CC(N)=O, C6H10N2O:

Vibrational wavenumbers, cm⁻¹: 14, 45, 126, 149, 175, 226, 244, 317, 350, 380, 403, 445, 524, 604, 622, 675, 826, 865, 894, 918, 955, 993, 1070, 1098, 1124, 1178, 1212, 1262, 1283, 1333, 1362, 1387, 1424, 1437, 1472, 1484, 1508, 1512, 1631, 1762, 2292, 3035, 3039, 3068, 3077, 3090, 3113, 3118, 3119, 3609, 3750
Zero-point energy: 416 kJ/mol
Entropy at 298.15 K (vibrations below 60 cm^-1 counted as 60): 413.3 J/(mol K)
Rotational constants (GHz): 2.164, 1.173, 0.962

C[C@H](CC#N)CCc1ccccc1, C12H15N:

Vibrational wavenumbers, cm⁻¹: 24, 42, 56, 82, 139, 191, 204, 237, 291, 344, 363, 387, 395, 412, 459, 502, 577, 622, 629, 712, 748, 775, 782, 861, 877, 887, 918, 935, 954, 988, 993, 1006, 1018, 1030, 1051, 1076, 1110, 1122, 1164, 1172, 1181, 1200, 1231, 1254, 1271, 1316, 1334, 1345, 1356, 1377, 1390, 1410, 1422, 1476, 1487, 1491, 1503, 1508, 1511, 1534, 1632, 1654, 2294, 3030, 3033, 3041, 3044, 3066, 3073, 3086, 3109, 3111, 3116, 3164, 3169, 3186, 3195, 3208
Zero-point energy: 634 kJ/mol
Entropy at 298.15 K (vibrations below 60 cm^-1 counted as 60): 466.4 J/(mol K)
Rotational constants (GHz): 1.603, 0.429, 0.401

C[C@H](CC#N)C[N+](=O)[O-], C5H8N2O2:

Vibrational wavenumbers, cm⁻¹: 24, 52, 118, 147, 186, 237, 315, 356, 382, 400, 485, 619, 655, 751, 836, 898, 916, 938, 971, 986, 1105, 1126, 1177, 1217, 1272, 1326, 1345, 1387, 1394, 1417, 1428, 1476, 1485, 1508, 1512, 1610, 2298, 3043, 3064, 3073, 3099, 3118, 3123, 3129, 3174
Zero-point energy: 354 kJ/mol
Entropy at 298.15 K (vibrations below 60 cm^-1 counted as 60): 401.1 J/(mol K)
Rotational constants (GHz): 2.503, 1.177, 0.923

C[C@H](CC(=O)O)CC(F)(F)F, C6H9F3O2:

Vibrational wavenumbers, cm⁻¹: 28, 42, 68, 156, 174, 192, 235, 280, 316, 375, 379, 440, 511, 525, 547, 557, 658, 671, 676, 825, 851, 889, 904, 948, 997, 1050, 1112, 1125, 1162, 1185, 1217, 1266, 1288, 1306, 1327, 1355, 1393, 1414, 1423, 1443, 1470, 1489, 1506, 1520, 1813, 3041, 3050, 3062, 3077, 3107, 3114, 3132, 3140, 3770
Zero-point energy: 404 kJ/mol
Entropy at 298.15 K (vibrations below 60 cm^-1 counted as 60): 437.3 J/(mol K)
Rotational constants (GHz): 1.600, 0.735, 0.628